# Conformers (computed, isolated molecules, atoms numbered as in the SMILES, hydrogens last, ±0.4 kJ/mol)

## CC#C[C@@H](O)/C=C\c1ccc(C#N)cc1

conformer  shape                                                   energy above the lowest (kJ/mol)
1          C3-C4-O5-H20 -46°; C3-C4-C6-C7 100°; C6-C7-C8-C9 144°   0.0
2          C3-C4-O5-H20 49°; C3-C4-C6-C7 144°; C6-C7-C8-C9 38°     0.2
3          C3-C4-O5-H20 49°; C3-C4-C6-C7 145°; C6-C7-C8-C9 38°     0.2
4          C3-C4-O5-H20 -36°; C3-C4-C6-C7 142°; C6-C7-C8-C9 -143°  0.4
5          C3-C4-O5-H20 -41°; C3-C4-C6-C7 113°; C6-C7-C8-C9 89°    9.6

## CC#C[C@@H](O)/C=C\c1ccc(OC)cc1

conformer  shape                                                                         energy above the lowest (kJ/mol)
1          C3-C4-O5-H20 56°; C3-C4-C6-C7 145°; C6-C7-C8-C9 36°; C10-C11-O12-C13 -1°      0.0
2          C3-C4-O5-H20 -43°; C3-C4-C6-C7 101°; C6-C7-C8-C9 144°; C10-C11-O12-C13 -179°  0.5
3          C3-C4-O5-H20 -38°; C3-C4-C6-C7 140°; C6-C7-C8-C9 38°; C10-C11-O12-C13 -180°   1.6
4          C3-C4-O5-H20 180°; C3-C4-C6-C7 105°; C6-C7-C8-C9 145°; C10-C11-O12-C13 -179°  2.6
5          C3-C4-O5-H20 180°; C3-C4-C6-C7 107°; C6-C7-C8-C9 145°; C10-C11-O12-C13 0°     3.2

## CC#C/C=C/[C@@H](O)Br

conformer  shape                                energy above the lowest (kJ/mol)
1          C4-C5-C6-O7 -2°; C5-C6-O7-H15 -179°  0.0
2          C4-C5-C6-O7 132°; C5-C6-O7-H15 178°  1.5
3          C4-C5-C6-O7 123°; C5-C6-O7-H15 51°   3.2

15
CC#C/C=C/[C@@H](O)Br conformer 1, 0.0 kJ/mol
C 1.33 2.55 2.36
C 0.66 1.64 1.44
C 0.11 0.88 0.67
C -0.55 0.01 -0.24
C -0.03 -1.15 -0.65
C -0.73 -2.06 -1.59
O -1.97 -1.57 -1.93
Br 0.42 -2.25 -3.22
H 2.38 2.29 2.47
H 1.27 3.58 2.00
H 0.86 2.51 3.34
H -1.53 0.32 -0.60
H 0.94 -1.48 -0.30
H -0.76 -3.08 -1.23
H -2.39 -2.19 -2.53

15
CC#C/C=C/[C@@H](O)Br conformer 2, 1.5 kJ/mol
C -2.85 2.24 -0.92
C -1.63 1.56 -0.51
C -0.63 0.98 -0.17
C 0.57 0.32 0.23
C 0.74 -1.00 0.19
C 2.01 -1.64 0.62
O 1.74 -2.69 1.47
Br 2.96 -2.31 -1.01
H -3.29 2.79 -0.08
H -3.59 1.53 -1.29
H -2.64 2.96 -1.71
H 1.38 0.96 0.58
H -0.04 -1.67 -0.15
H 2.72 -0.92 1.03
H 2.57 -3.11 1.72

15
CC#C/C=C/[C@@H](O)Br conformer 3, 3.2 kJ/mol
C -1.59 3.23 -0.78
C -1.17 1.85 -0.54
C -0.81 0.71 -0.34
C -0.43 -0.64 -0.12
C 0.75 -1.00 0.40
C 1.12 -2.42 0.60
O 2.28 -2.82 -0.04
Br 1.28 -2.72 2.56
H -2.44 3.48 -0.15
H -1.88 3.37 -1.82
H -0.78 3.92 -0.56
H -1.14 -1.40 -0.39
H 1.49 -0.26 0.69
H 0.33 -3.10 0.29
H 2.98 -2.20 0.19

## CC#C/C=C\[C@@H](O)C(=O)OC

conformer  shape                                                                                                        energy above the lowest (kJ/mol)
1          C4-C5-C6-O7 133°; C5-C6-O7-H18 116°; C5-C6-C8-O9 -114°; C6-C8-O10-C11 -178°; hydrogen bond O7-H···O9 2.04 Å  0.0
2          C4-C5-C6-O7 132°; C5-C6-O7-H18 116°; C5-C6-C8-O9 -114°; C6-C8-O10-C11 -179°; hydrogen bond O7-H···O9 2.04 Å  0.0
3          C4-C5-C6-O7 -89°; C5-C6-O7-H18 123°; C5-C6-C8-O9 -126°; C6-C8-O10-C11 -179°; hydrogen bond O7-H···O9 2.04 Å  6.2
4          C4-C5-C6-O7 128°; C5-C6-O7-H18 163°; C5-C6-C8-O9 26°; C6-C8-O10-C11 -178°                                    13.6
5          C4-C5-C6-O7 125°; C5-C6-O7-H18 159°; C5-C6-C8-O9 32°; C6-C8-O10-C11 -178°                                    13.7